# Enthalpies of homolysis (calculated, isolated molecules, 298.15 K, some bonds left out, machine-learned potential, ±0.5 kcal/mol)

## CC(=O)C1(S)CCCCNC1

bond: radicals formed; enthalpy of homolysis (kcal/mol)
- C-H: CC(=O)C1(S)[CH]CCCNC1 + hydrogen atom ([H]); 96.5
- C-H: CC(=O)C1(S)C[CH]CCNC1 + hydrogen atom ([H]); 96.2
- C-H: [CH2]C(=O)C1(S)CCCCNC1 + hydrogen atom ([H]); 95.8
- C-H: CC(=O)C1(S)CC[CH]CNC1 + hydrogen atom ([H]); 95.5
- N-H: CC(=O)C1(S)CCCC[N]C1 + hydrogen atom ([H]); 93.5
- C-H: CC(=O)C1(S)CCC[CH]NC1 + hydrogen atom ([H]); 89.4
- C-H: CC(=O)C1(S)[CH]NCCCC1 + hydrogen atom ([H]); 88.8
- S-H: CC(=O)C1([S])CCCCNC1 + hydrogen atom ([H]); 86.9
- C-C: methyl radical ([CH3]) + O=[C]C1(S)CCCCNC1; 83.7
- C-C: acetyl radical (C[C]=O) + S[C]1CCCCNC1; 73.7
- C-S: CC(=O)[C]1CCCCNC1 + sulfanyl radical ([SH]); 61.4

## CCOC1(O)CCC1C

- C-H: CCOC1(O)[CH]CC1C + hydrogen atom ([H]); 102.7
- C-H: [CH2]COC1(O)CCC1C + hydrogen atom ([H]); 102.5
- C-H: CCOC1(O)C[CH]C1C + hydrogen atom ([H]); 101.4
- C-O: CCO[C]1CCC1C + hydroxyl radical ([OH]); 101.0
- C-H: [CH2]C1CCC1(O)OCC + hydrogen atom ([H]); 100.1
- C-H: CCOC1(O)CC[C]1C + hydrogen atom ([H]); 99.8
- C-H: C[CH]OC1(O)CCC1C + hydrogen atom ([H]); 95.6
- C-C: CCOC1(O)[CH]CC1 + methyl radical ([CH3]); 92.8
- C-O: CC[O] + CC1CC[C]1O; 92.6
- C-C: methyl radical ([CH3]) + [CH2]OC1(O)CCC1C; 87.9

## CN(C)C(C#N)CBr

- C-H: CN(C)C(C#N)[CH]Br + hydrogen atom ([H]); 98.9
- C-H: [CH2]N(C)C(C#N)CBr + hydrogen atom ([H]); 94.4
- C-N: methyl radical ([CH3]) + C[N]C(C#N)CBr; 80.5
- C-H: CN(C)[C](C#N)CBr + hydrogen atom ([H]); 79.1
- C-N: C[N]C + N#C[CH]CBr; 70.6
- C-C: CN(C)[CH]C#N + [CH2]Br; 70.1
- C-Br: [CH2]C(C#N)N(C)C + bromine atom ([Br]); 69.4

## COc1ccc(C2C=CC3=CC=CC32)cc1

- C-H: COc1ccc(C2C=CC3=CC=[C]C32)cc1 + hydrogen atom ([H]); 115.6
- C-H: COc1ccc(C2C=CC3=[C]C=CC32)cc1 + hydrogen atom ([H]); 115.3
- C-H: COc1ccc(C2C=CC3=C[C]=CC32)cc1 + hydrogen atom ([H]); 114.5
- C-H: COc1ccc(C2C=[C]C3=CC=CC32)cc1 + hydrogen atom ([H]); 114.4
- C-H: COc1ccc(C2[C]=CC3=CC=CC32)cc1 + hydrogen atom ([H]); 114.2
- C-H: COc1c[c]c(C2C=CC3=CC=CC32)cc1 + hydrogen atom ([H]); 112.5
- C-H: COc1[c]cc(C2C=CC3=CC=CC32)cc1 + hydrogen atom ([H]); 112.4
- C-O: methoxy radical (C[O]) + [c]1ccc(C2C=CC3=CC=CC32)cc1; 101.8
- C-H: [CH2]Oc1ccc(C2C=CC3=CC=CC32)cc1 + hydrogen atom ([H]); 97.5
- C-C: COc1cc[c]cc1 + [CH]1C=CC2=CC=CC12; 84.9
- C-H: COc1ccc([C]2C=CC3=CC=CC23)cc1 + hydrogen atom ([H]); 74.2
- C-H: COc1ccc(C2C=CC3=CC=C[C]32)cc1 + hydrogen atom ([H]); 73.7
- C-O: methyl radical ([CH3]) + [O]c1ccc(C2C=CC3=CC=CC32)cc1; 63.8

## O=S(=O)(O)Cc1cccs1

- C-H: O=S(=O)(O)Cc1cc[c]s1 + hydrogen atom ([H]); 118.1
- C-H: O=S(=O)(O)Cc1[c]ccs1 + hydrogen atom ([H]); 116.0
- C-H: O=S(=O)(O)Cc1c[c]cs1 + hydrogen atom ([H]); 115.9
- C-C: [CH2]S(=O)(=O)O + [c]1cccs1; 110.6
- O-H: [O]S(=O)(=O)Cc1cccs1 + hydrogen atom ([H]); 109.1
- O-S: O=[S](=O)Cc1cccs1 + hydroxyl radical ([OH]); 89.9
- C-H: O=S(=O)(O)[CH]c1cccs1 + hydrogen atom ([H]); 87.7
- C-S: O=[S](=O)O + [CH2]c1cccs1; 63.5

## NCNCC1CC1

- C-H: NCNCC1[CH]C1 + hydrogen atom ([H]); 108.9
- C-H: NCNC[C]1CC1 + hydrogen atom ([H]); 106.9
- N-H: [NH]CNCC1CC1 + hydrogen atom ([H]); 101.2
- N-H: NC[N]CC1CC1 + hydrogen atom ([H]); 94.5
- C-H: N[CH]NCC1CC1 + hydrogen atom ([H]); 91.4
- C-C: [CH2]NCN + [CH]1CC1; 91.4
- C-H: NCN[CH]C1CC1 + hydrogen atom ([H]); 91.2
- C-N: amino radical ([NH2]) + [CH2]NCC1CC1; 80.6
- C-N: [NH]CN + [CH2]C1CC1; 79.5
- C-N: [CH2]N + [NH]CC1CC1; 78.2

## C#CC(CCc1ccccc1)=NC

- C-H: [C]#CC(CCc1ccccc1)=NC + hydrogen atom ([H]); 132.1
- C-C: [C]#C + CN=[C]CCc1ccccc1; 122.8
- C-H: C#CC(CCc1cc[c]cc1)=NC + hydrogen atom ([H]); 112.8
- C-H: C#CC(CCc1[c]cccc1)=NC + hydrogen atom ([H]); 112.8
- C-H: C#CC(CCc1c[c]ccc1)=NC + hydrogen atom ([H]); 112.5
- C-C: C#CC(C[CH2])=NC + phenyl radical ([c]1ccccc1); 103.7
- C-H: C#CC([CH]Cc1ccccc1)=NC + hydrogen atom ([H]); 89.3
- C-H: C#CC(C[CH]c1ccccc1)=NC + hydrogen atom ([H]); 87.9
- C-C: C#C[C]=NC + [CH2]Cc1ccccc1; 87.6
- C-H: C#CC(CCc1ccccc1)=N[CH2] + hydrogen atom ([H]); 84.4
- C-N: C#CC(=[N])CCc1ccccc1 + methyl radical ([CH3]); 77.1
- C-C: C#CC([CH2])=NC + benzyl radical ([CH2]c1ccccc1); 68.0

## CC(C)C1C=CC=CC1=O

- C-H: CC(C)C1C=CC=[C]C1=O + hydrogen atom ([H]); 113.7
- C-H: CC(C)C1C=[C]C=CC1=O + hydrogen atom ([H]); 112.1
- C-H: CC(C)C1C=C[C]=CC1=O + hydrogen atom ([H]); 110.0
- C-H: CC(C)C1[C]=CC=CC1=O + hydrogen atom ([H]); 109.4
- C-H: [CH2]C(C)C1C=CC=CC1=O + hydrogen atom ([H]); 101.2
- C-H: C[C](C)C1C=CC=CC1=O + hydrogen atom ([H]); 96.5
- C-C: methyl radical ([CH3]) + C[CH]C1C=CC=CC1=O; 88.0
- C-H: CC(C)[C]1C=CC=CC1=O + hydrogen atom ([H]); 66.8
- C-C: isopropyl radical (C[CH]C) + O=C1[CH]C=CC=C1; 56.7